Conformers, calculated (isolated molecules, atoms numbered as in the SMILES, hydrogens last, ±0.1 kcal/mol):

CP(C)[C@H]1C[C@@H]2CCCCS[C@@H]21:

conformer: shape; energy above the lowest (kcal/mol)
1: C1-P2-C4-C5 81°; 0.00
2: C1-P2-C4-C5 -164°; 0.63
3: C1-P2-C4-C5 178°; 0.96
4: C1-P2-C4-C5 -68°; 1.52
5: C1-P2-C4-C5 175°; 1.79

FCC[C@H](Br)[C@H]1CO1:

conformer: shape | energy above the lowest (kcal/mol)
1: F1-C2-C3-C4 -59°; C2-C3-C4-Br5 -65°; C3-C4-C6-C7 -144° | 0.00
2: F1-C2-C3-C4 65°; C2-C3-C4-Br5 -172°; C3-C4-C6-C7 -149° | 0.79
3: F1-C2-C3-C4 -176°; C2-C3-C4-Br5 -65°; C3-C4-C6-C7 -145° | 1.13
4: F1-C2-C3-C4 66°; C2-C3-C4-Br5 58°; C3-C4-C6-C7 -142° | 1.19
5: F1-C2-C3-C4 -60°; C2-C3-C4-Br5 -64°; C3-C4-C6-C7 -31° | 1.67

FCC[C@H](Br)[C@@H]1CO1:

1: F1-C2-C3-C4 -60°; C2-C3-C4-Br5 -67°; C3-C4-C6-C7 -93° | 0.00
2: F1-C2-C3-C4 -61°; C2-C3-C4-Br5 -65°; C3-C4-C6-C7 139° | 0.68
3: F1-C2-C3-C4 69°; C2-C3-C4-Br5 64°; C3-C4-C6-C7 -89° | 0.76
4: F1-C2-C3-C4 -176°; C2-C3-C4-Br5 -68°; C3-C4-C6-C7 25° | 0.96
5: F1-C2-C3-C4 65°; C2-C3-C4-Br5 -159°; C3-C4-C6-C7 46° | 1.02

C1CC[C@H]2N[C@H]2NC1:

conformer: shape; energy above the lowest (kcal/mol)
1: differs in other angles; 0.00
2: differs in other angles; 0.35

C1CC[C@H]2N[C@@H]2NC1:

1: differs in other angles; 0.00
2: differs in other angles; 1.12
3: differs in other angles; 2.93

CC(=O)NCN(C)C(=O)CN(C)C:

conformer: shape | energy above the lowest (kcal/mol)
1: C1-C2-N4-C5 -174°; C2-N4-C5-N6 95°; N4-C5-N6-C7 -81°; C5-N6-C8-O9 -173°; N6-C8-C10-N11 -70°; hydrogen bond N4-H···N11 2.25 Å | 0.00
2: C1-C2-N4-C5 176°; C2-N4-C5-N6 -97°; N4-C5-N6-C7 82°; C5-N6-C8-O9 176°; N6-C8-C10-N11 67°; hydrogen bond N4-H···N11 2.27 Å | 0.19
3: C1-C2-N4-C5 -173°; C2-N4-C5-N6 78°; N4-C5-N6-C7 -113°; C5-N6-C8-O9 -1°; N6-C8-C10-N11 67° | 0.47
4: C1-C2-N4-C5 175°; C2-N4-C5-N6 -79°; N4-C5-N6-C7 97°; C5-N6-C8-O9 -4°; N6-C8-C10-N11 -178° | 2.57
5: C1-C2-N4-C5 175°; C2-N4-C5-N6 -80°; N4-C5-N6-C7 105°; C5-N6-C8-O9 -2°; N6-C8-C10-N11 176° | 3.04